Reaction enthalpies from bond strengths (computed, isolated molecules, 298.15 K, bond dissociation enthalpies in kcal/mol, from a machine-learned potential, ±0.5 kcal/mol)

N#CCC1CN1[N+](=O)[O-] + F → N#CCF + O=[N+]([O-])N1CC1; broken C-C in N#CCC1CN1[N+](=O)[O-] 89.7, F-H in F 136.3; formed C-F in N#CCF 98.7, C-H in O=[N+]([O-])N1CC1 107.0; ΔH 226.0 - 205.7 = 20.3 kcal/mol